Conformers (calculated, isolated molecules, atoms numbered as in the SMILES, hydrogens last, ±0.4 kJ/mol):

C=CCCOC(=O)/C=C\c1ccc([N+](=O)[O-])cc1

conformer,shape,ΔE (kJ/mol)
1,C1-C2-C3-C4 -117°; C2-C3-C4-O5 65°; C3-C4-O5-C6 -97°; C4-O5-C6-O7 -5°; O5-C6-C8-C9 -160°,0.00
2,C1-C2-C3-C4 120°; C2-C3-C4-O5 -62°; C3-C4-O5-C6 -176°; C4-O5-C6-O7 -1°; O5-C6-C8-C9 -20°,2.22
3,C1-C2-C3-C4 -122°; C2-C3-C4-O5 54°; C3-C4-O5-C6 76°; C4-O5-C6-O7 2°; O5-C6-C8-C9 173°,3.16
4,C1-C2-C3-C4 -113°; C2-C3-C4-O5 -173°; C3-C4-O5-C6 -81°; C4-O5-C6-O7 -1°; O5-C6-C8-C9 -175°,3.46
5,C1-C2-C3-C4 118°; C2-C3-C4-O5 63°; C3-C4-O5-C6 -179°; C4-O5-C6-O7 0°; O5-C6-C8-C9 -179°,3.54

F[C@H]1C[C@@H](Cn2cccc2)CCN1

conformer,shape,ΔE (kJ/mol)
1,C3-C4-C5-N6 -177°; C4-C5-N6-C7 -102°,0.00
2,C3-C4-C5-N6 -180°; C4-C5-N6-C7 -101°; F1 on C2 equatorial; C5 on C4 equatorial,1.20
3,C3-C4-C5-N6 -59°; C4-C5-N6-C7 -68°,1.53
4,C3-C4-C5-N6 63°; C4-C5-N6-C7 -87°; F1 on C2 equatorial; C5 on C4 equatorial,3.01
5,C3-C4-C5-N6 63°; C4-C5-N6-C7 -93°,4.82

CS/C=C/C=C/C=C\B(O)O

conformer,shape,ΔE (kJ/mol)
1,C1-S2-C3-C4 -154°; C3-C4-C5-C6 179°; C5-C6-C7-C8 180°; C7-C8-B9-O10 1°; C8-B9-O10-H21 -180°,0.00
2,C1-S2-C3-C4 -156°; C3-C4-C5-C6 -180°; C5-C6-C7-C8 178°; C7-C8-B9-O10 -41°; C8-B9-O10-H21 -5°,11.74

C[Si](C)(c1ncns1)[C@](N)(CN)C(=O)[C@H]1CCC[C@H]2CC[C@H]2C1

conformer,shape,ΔE (kJ/mol)
1,C1-Si2-C4-N5 119°; C1-Si2-C9-N10 22°; Si2-C9-N10-H31 129°; Si2-C9-C11-N12 57°; C9-C11-N12-H35 63°; hydrogen bond N10-H···O14 2.07 Å,0.00
2,C1-Si2-C4-N5 -59°; C1-Si2-C9-N10 34°; Si2-C9-N10-H31 -61°; Si2-C9-C11-N12 61°; C9-C11-N12-H35 -160°,11.31
3,C1-Si2-C4-N5 178°; C1-Si2-C9-N10 167°; Si2-C9-N10-H31 -26°; Si2-C9-C11-N12 171°; C9-C11-N12-H35 66°; hydrogen bond N10-H···N5 2.21 Å; hydrogen bond N10-H···O14 2.09 Å,11.44
4,C1-Si2-C4-N5 32°; C1-Si2-C9-N10 55°; Si2-C9-N10-H31 -53°; Si2-C9-C11-N12 -180°; C9-C11-N12-H35 -161°,16.99
5,C1-Si2-C4-N5 -168°; C1-Si2-C9-N10 -65°; Si2-C9-N10-H31 -60°; Si2-C9-C11-N12 179°; C9-C11-N12-H35 61°,20.98